**Geometry, computed (gas phase, Å, at the energy minimum)**

**C=CC/C=C\[C@H](C=O)N(C)C, C9H15NO**

Rotational constants (GHz): 1.392, 0.773, 0.598

26
C=CC/C=C\[C@H](C=O)N(C)C
C -0.40 -1.45 -1.70
H 0.83 3.08 1.48
N 0.19 -1.89 -0.44
H -0.54 -0.28 0.74
H 2.02 2.19 -0.45
C 1.08 -1.24 1.72
C -0.69 -2.86 0.19
H -0.25 -3.22 1.12
H -2.08 3.04 -1.46
O 0.79 -0.86 2.82
H -0.57 1.99 -1.67
H -1.53 3.44 0.85
C 0.40 -0.75 0.45
H -0.82 -3.71 -0.48
H 2.10 -0.16 -0.82
H -1.37 -0.97 -1.56
H -0.02 1.59 1.75
H -1.68 -2.44 0.41
C 0.32 2.26 0.96
C 1.30 1.57 0.06
C -0.88 2.82 0.25
H -0.54 -2.32 -2.35
H 0.26 -0.75 -2.21
C -1.19 2.61 -1.03
H 1.91 -1.94 1.55
C 1.34 0.25 -0.17

**N[C@H]1CCCC[C@H]1Sc1ccccc1, C12H17NS**

Rotational constants (GHz): 1.285, 0.348, 0.340

31
N[C@H]1CCCC[C@H]1Sc1ccccc1
C 0.95 0.45 0.12
H -1.28 1.13 2.65
H 0.56 1.20 -0.57
C -2.38 -1.87 -3.17
H -0.46 -1.20 2.65
C 1.82 2.28 1.60
C -0.04 -1.32 -1.75
S 1.46 -0.99 -0.87
C -0.16 0.12 1.12
H 1.09 1.28 3.36
C 2.19 1.03 0.80
H 2.70 2.67 2.10
H -0.94 2.11 1.23
C -1.73 -0.66 -3.35
N 0.30 -0.93 2.04
C -0.70 -2.53 -1.57
C -0.56 -0.38 -2.66
H -1.04 -0.18 0.55
H 2.94 1.26 0.05
H 0.43 2.89 3.13
H -0.03 0.55 -2.82
H 0.57 -1.75 1.51
H -0.30 -3.25 -0.87
C -1.86 -2.81 -2.28
H -2.12 0.07 -4.04
C -0.51 1.38 1.92
H -3.29 -2.09 -3.71
H -2.37 -3.76 -2.14
C 0.71 1.98 2.61
H 1.48 3.05 0.90
H 2.61 0.27 1.47

**N[C@H]1CCCC[C@@H]1Sc1ccccc1, C12H17NS**

Rotational constants (GHz): 0.975, 0.413, 0.390

31
N[C@H]1CCCC[C@@H]1Sc1ccccc1
H 0.73 -1.48 -3.15
H -4.37 -0.84 2.17
H -3.15 -2.88 1.50
N 1.76 2.13 0.60
C -2.61 -1.97 1.69
C 1.20 -0.77 -2.46
H 0.98 2.63 -1.90
H -0.04 1.24 -0.13
C -2.59 0.35 2.34
C 1.51 -0.21 -0.03
H -3.12 1.25 2.64
C -1.22 -1.94 1.57
C -3.29 -0.82 2.07
C 0.71 0.64 -2.72
H -0.38 0.67 -2.62
H 1.41 3.07 0.50
H -0.68 -2.83 1.29
H -0.66 1.29 2.43
C 0.90 -1.19 -1.03
C -0.51 -0.77 1.82
H 0.94 0.95 -3.74
H 1.29 -2.19 -0.82
H -0.18 -1.22 -0.88
H 2.61 -0.23 -0.11
H 1.64 1.85 1.57
C 1.05 1.22 -0.28
H 2.42 1.63 -1.86
S 1.26 -0.75 1.70
H 2.28 -0.82 -2.64
C 1.34 1.61 -1.73
C -1.21 0.38 2.22

**CC(C)c1ccc(P(C)C)s1, C9H15PS**

Rotational constants (GHz): 1.773, 0.448, 0.431

26
CC(C)c1ccc(P(C)C)s1
C -1.23 1.11 1.37
C 1.84 -1.10 1.50
H 1.97 -1.02 2.58
C 1.63 -2.57 1.14
H -2.14 -0.43 -2.47
C -1.25 0.91 0.01
H 3.97 -1.13 1.12
P -2.47 1.62 -1.12
H -1.98 2.73 -3.22
C -1.37 2.36 -2.40
H -3.67 0.40 -2.84
H -0.65 1.64 -2.79
C -2.99 0.11 -2.04
H 2.49 -3.17 1.45
H -1.96 1.73 1.87
H 1.50 -2.69 0.07
C 3.10 -0.56 0.82
H -3.53 -0.55 -1.36
C -0.16 0.44 2.02
H 0.02 0.48 3.09
S 0.06 -0.12 -0.45
C 0.63 -0.27 1.17
H 3.01 -0.62 -0.26
H 0.74 -2.97 1.63
H -0.83 3.19 -1.96
H 3.26 0.49 1.08